Geometry, calculated (isolated molecules, Å, at the energy minimum)

**OCN(C[C@@H]1CCCCS1)c1c[nH]nn1, C9H16N4OS**

31
C9H16N4OS
O 2.837 -0.973 0.008
C 2.387 -0.853 -1.326
N 0.972 -0.988 -1.518
C 0.105 0.174 -1.532
C -0.346 0.673 -0.156
C -1.620 1.501 -0.241
C -2.127 1.944 1.129
C -1.127 2.803 1.896
C 0.189 2.079 2.139
S 1.002 1.643 0.584
C 0.401 -2.184 -1.127
C 1.001 -3.337 -0.669
N -0.048 -4.182 -0.506
N -1.209 -3.609 -0.807
N -0.944 -2.385 -1.187
H 2.477 -0.222 0.500
H 2.892 -1.653 -1.866
H 2.678 0.107 -1.757
H -0.788 -0.086 -2.098
H 0.620 0.972 -2.070
H -0.526 -0.197 0.482
H -1.438 2.374 -0.875
H -2.383 0.890 -0.730
H -3.061 2.493 1.009
H -2.360 1.053 1.721
H -0.928 3.723 1.342
H -1.554 3.087 2.860
H 0.031 1.170 2.722
H 0.896 2.707 2.677
H 2.013 -3.590 -0.423
H -0.041 -5.132 -0.182

Rotational constants (GHz): 0.898, 0.354, 0.297

**OCN(Cc1ccno1)[C@@H]1CC[C@@H](Cl)C[C@@H]1NO, C11H18ClN3O3**

36
C11H18ClN3O3
O -0.223 -3.041 0.548
C -1.313 -2.314 0.017
N -1.010 -0.993 -0.490
C -0.513 -0.980 -1.865
C 0.938 -1.301 -2.054
C 2.025 -0.562 -2.385
C 3.090 -1.501 -2.372
N 2.688 -2.703 -2.059
O 1.309 -2.584 -1.862
C -0.254 -0.132 0.431
C -0.796 -0.219 1.858
C -0.023 0.714 2.788
C -0.094 2.140 2.285
Cl 0.828 3.227 3.378
C 0.461 2.248 0.880
C -0.279 1.317 -0.073
N -1.670 1.740 -0.224
O -1.680 2.804 -1.193
H 0.374 -3.273 -0.170
H -1.797 -2.865 -0.791
H -2.016 -2.221 0.839
H -1.106 -1.695 -2.435
H -0.687 -0.000 -2.308
H 2.063 0.489 -2.607
H 4.136 -1.345 -2.577
H 0.802 -0.436 0.462
H -0.695 -1.238 2.226
H -1.856 0.043 1.862
H 1.025 0.409 2.835
H -0.424 0.653 3.799
H -1.119 2.499 2.313
H 1.521 1.984 0.895
H 0.384 3.271 0.514
H 0.224 1.376 -1.043
H -2.162 0.980 -0.684
H -2.150 3.506 -0.739

Rotational constants (GHz): 0.557, 0.217, 0.217

**OCN(O)[C@@H]1CCC[C@H]2CCSC[C@H]21, C10H19NO2S**

33
C10H19NO2S
O 0.615 1.816 3.938
C 0.348 0.749 3.075
N 0.478 1.154 1.686
O 1.882 1.449 1.506
C 0.119 0.073 0.756
C 1.138 -1.083 0.685
C 1.972 -1.025 -0.587
C 1.081 -1.190 -1.817
C -0.226 -0.369 -1.729
C -1.451 -1.275 -1.582
C -2.764 -0.509 -1.640
S -2.923 0.694 -0.303
C -1.382 1.587 -0.605
C -0.147 0.690 -0.620
H 1.558 1.987 3.887
H 1.003 -0.100 3.304
H -0.691 0.463 3.222
H 1.868 2.387 1.304
H -0.833 -0.300 1.142
H 0.602 -2.036 0.714
H 1.785 -1.060 1.561
H 2.501 -0.073 -0.620
H 2.732 -1.807 -0.576
H 1.637 -0.914 -2.713
H 0.824 -2.247 -1.926
H -0.357 0.176 -2.670
H -1.436 -2.007 -2.395
H -1.397 -1.839 -0.647
H -2.855 0.011 -2.596
H -3.617 -1.179 -1.543
H -1.469 2.120 -1.554
H -1.302 2.321 0.195
H 0.707 1.336 -0.850

Rotational constants (GHz): 0.847, 0.485, 0.354

**OCN(O)c1ccccc1NO, C7H10N2O3**

22
C7H10N2O3
O 3.135 -1.477 0.463
C 2.033 -0.668 0.728
N 1.366 -0.255 -0.507
O 2.279 0.665 -1.120
C 0.121 0.399 -0.227
C -0.023 1.778 -0.154
C -1.272 2.333 0.105
C -2.370 1.503 0.297
C -2.232 0.121 0.229
C -0.987 -0.438 -0.037
N -0.770 -1.831 -0.062
O -1.939 -2.529 -0.475
H 3.789 -0.927 0.024
H 1.317 -1.256 1.296
H 2.317 0.228 1.293
H 2.330 0.340 -2.022
H 0.839 2.404 -0.326
H -1.384 3.406 0.153
H -3.343 1.929 0.492
H -3.084 -0.529 0.351
H -0.044 -2.044 -0.741
H -2.078 -3.154 0.240

Rotational constants (GHz): 1.253, 0.770, 0.523